## Calculated bond lengths and angles (gas phase, atoms numbered as in the SMILES, hydrogens last)

### C(=C\[C@@]12CCCC[C@@H]1CCCOC2)/c1ccncn1

bond	length (Å)
C1=C2	1.338
C2-C3	1.502
C3-C4	1.550
C4-C5	1.525
C5-C6	1.523
C6-C7	1.524
C7-C8	1.531
C8-C9	1.528
C9-C10	1.527
C10-C11	1.519
C11-O12	1.420
O12-C13	1.414
C1-C14	1.465
C14:C15	1.395
C15:C16	1.385
C16:N17	1.335
N17:C18	1.335
C18:N19	1.328
C8-C3	1.550
N19:C14	1.343
C13-C3	1.540

angle	value (degrees)
C2-C1-C14	122.8
C1-C2-C3	127.2
C2-C3-C4	105.7
C2-C3-C8	109.4
C2-C3-C13	113.5
C4-C3-C8	107.6
C4-C3-C13	107.4
C8-C3-C13	112.8
C3-C4-C5	113.7
C4-C5-C6	110.4
C5-C6-C7	110.9
C6-C7-C8	112.3
C7-C8-C9	111.3
C7-C8-C3	112.6

### C(=C\[C@@]12CCCC[C@H]1CCCOC2)/c1ccncn1

bond	length (Å)
C1=C2	1.338
C2-C3	1.505
C3-C4	1.546
C4-C5	1.523
C5-C6	1.523
C6-C7	1.523
C7-C8	1.532
C8-C9	1.533
C9-C10	1.529
C10-C11	1.524
C11-O12	1.418
O12-C13	1.414
C1-C14	1.466
C14:C15	1.394
C15:C16	1.385
C16:N17	1.335
N17:C18	1.335
C18:N19	1.328
C8-C3	1.556
N19:C14	1.343
C13-C3	1.530

angle	value (degrees)
C2-C1-C14	122.6
C1-C2-C3	126.5
C2-C3-C4	108.6
C2-C3-C8	110.4
C2-C3-C13	111.6
C4-C3-C8	109.0
C4-C3-C13	105.6
C8-C3-C13	111.5
C3-C4-C5	114.0
C4-C5-C6	110.5
C5-C6-C7	111.0
C6-C7-C8	112.7
C7-C8-C9	110.1
C7-C8-C3	111.2

### N#Cc1ccc([C@@H](C=O)/C=C\c2ccco2)cc1

bond	length (Å)
N1#C2	1.158
C2-C3	1.434
C3:C4	1.395
C4:C5	1.388
C5:C6	1.393
C6-C7	1.520
C7-C8	1.518
C8=O9	1.205
C7-C10	1.501
C10=C11	1.341
C11-C12	1.443
C12:C13	1.364
C13:C14	1.427
C14:C15	1.354
C15:O16	1.361
C6:C17	1.397
C17:C18	1.386
C18:C3	1.397
O16:C12	1.368

angle	value (degrees)
N1-C2-C3	179.6
C2-C3-C4	119.8
C2-C3-C18	120.1
C4-C3-C18	120.2
C3-C4-C5	119.7
C4-C5-C6	120.6
C5-C6-C7	121.0
C5-C6-C17	119.3
C7-C6-C17	119.8
C6-C7-C8	107.3
C6-C7-C10	111.4
C8-C7-C10	111.8
C7-C8-O9	124.8
C7-C10-C11	126.9